## Conformers, computed (gas phase, atoms numbered as in the SMILES, hydrogens last, machine-learned potential, ±0.1 kcal/mol)

### CN(C)C[C@@](N)(O)Oc1ccccc1

conformer: shape | energy above the lowest (kcal/mol)
1: C1-N2-C4-C5 -150°; N2-C4-C5-N6 -84°; C4-C5-N6-H23 170°; C4-C5-O7-H25 -23°; C4-C5-O8-C9 171°; hydrogen bond O7-H···N2 1.97 Å | 0.00
2: C1-N2-C4-C5 -85°; N2-C4-C5-N6 -162°; C4-C5-N6-H23 72°; C4-C5-O7-H25 31°; C4-C5-O8-C9 54°; hydrogen bond O7-H···N2 2.01 Å | 0.63
3: C1-N2-C4-C5 -147°; N2-C4-C5-N6 -83°; C4-C5-N6-H23 -71°; C4-C5-O7-H25 -28°; C4-C5-O8-C9 -55°; hydrogen bond O7-H···N2 1.99 Å | 0.75
4: C1-N2-C4-C5 -122°; N2-C4-C5-N6 -145°; C4-C5-N6-H23 81°; C4-C5-O7-H25 25°; C4-C5-O8-C9 -54°; hydrogen bond O7-H···N2 1.90 Å | 2.45

### C=CCC#Cc1ccc(OC)cc1

1: C1-C2-C3-C4 0°; C8-C9-O10-C11 0° | 0.00
2: C1-C2-C3-C4 -122°; C8-C9-O10-C11 -180° | 0.70
3: C1-C2-C3-C4 -123°; C8-C9-O10-C11 0° | 0.70
4: C1-C2-C3-C4 123°; C8-C9-O10-C11 0° | 0.71